## Acidities of COC(O)([SiH3])CC#N (computed, isolated molecules, 298.15 K, from a machine-learned potential, ±1.9 kJ/mol)

ion formed: atom | deprotonation enthalpy (kJ/mol)
COC([O-])([SiH3])CC#N: O | 1442.2
COC(O)([SiH3])[CH-]C#N: C | 1490.7